## Conformers, computed (isolated molecules, atoms numbered as in the SMILES, hydrogens last, machine-learned potential, ±0.1 kcal/mol)

### CC[C@]1(C(F)F)CN[C@H](B(O)O)[C@]1(/N=C/c1ccns1)C(F)(F)F

| conformer | shape | energy above the lowest (kcal/mol) |
| --- | --- | --- |
| 1 | C1-C2-C3-C4 -52°; C2-C3-C4-F5 -51°; N8-C9-B10-O11 -17°; C9-B10-O11-H35 179°; C9-B10-O12-H36 -1° | 0.00 |
| 2 | C1-C2-C3-C4 58°; C2-C3-C4-F5 -81°; N8-C9-B10-O11 140°; C9-B10-O11-H35 180°; C9-B10-O12-H36 -13° | 3.04 |
| 3 | C1-C2-C3-C4 53°; C2-C3-C4-F5 173°; N8-C9-B10-O11 156°; C9-B10-O11-H35 179°; C9-B10-O12-H36 179° | 3.90 |
| 4 | C1-C2-C3-C4 59°; C2-C3-C4-F5 -80°; N8-C9-B10-O11 -23°; C9-B10-O11-H35 179°; C9-B10-O12-H36 179°; hydrogen bond N8-H···O11 2.24 Å | 5.18 |
| 5 | C1-C2-C3-C4 -44°; C2-C3-C4-F5 -155°; N8-C9-B10-O11 -26°; C9-B10-O11-H35 177°; C9-B10-O12-H36 179°; hydrogen bond N8-H···O11 2.28 Å | 7.49 |

### CC[C@]1(C(F)F)CN[C@H](B(O)O)[C@@]1(/N=C\c1ccns1)C(F)(F)F

| conformer | shape | energy above the lowest (kcal/mol) |
| --- | --- | --- |
| 1 | C1-C2-C3-C4 56°; C2-C3-C4-F5 44°; N8-C9-B10-O11 163°; C9-B10-O11-H35 4°; C9-B10-O12-H36 179° | 0.00 |
| 2 | C1-C2-C3-C4 -44°; C2-C3-C4-F5 -53°; N8-C9-B10-O11 157°; C9-B10-O11-H35 2°; C9-B10-O12-H36 178°; hydrogen bond N8-H···O12 2.30 Å | 1.48 |
| 3 | C1-C2-C3-C4 -45°; C2-C3-C4-F5 65°; N8-C9-B10-O11 156°; C9-B10-O11-H35 179°; C9-B10-O12-H36 178°; hydrogen bond N8-H···O12 2.27 Å | 4.20 |
| 4 | C1-C2-C3-C4 -55°; C2-C3-C4-F5 -49°; N8-C9-B10-O11 -45°; C9-B10-O11-H35 175°; C9-B10-O12-H36 -179° | 5.13 |
| 5 | C1-C2-C3-C4 -58°; C2-C3-C4-F5 -48°; N8-C9-B10-O11 -149°; C9-B10-O11-H35 -171°; C9-B10-O12-H36 176° | 8.04 |

### CC[C@]1(C(F)F)CN[C@@H](B(O)O)[C@]1(/N=C/c1ccns1)C(F)(F)F

| conformer | shape | energy above the lowest (kcal/mol) |
| --- | --- | --- |
| 1 | C1-C2-C3-C4 -47°; C2-C3-C4-F5 -52°; N8-C9-B10-O11 -19°; C9-B10-O11-H35 -2°; C9-B10-O12-H36 176° | 0.00 |
| 2 | C1-C2-C3-C4 -55°; C2-C3-C4-F5 58°; N8-C9-B10-O11 20°; C9-B10-O11-H35 180°; C9-B10-O12-H36 -2°; hydrogen bond N8-H···O11 2.28 Å | 0.63 |
| 3 | C1-C2-C3-C4 -49°; C2-C3-C4-F5 -169°; N8-C9-B10-O11 -165°; C9-B10-O11-H35 -178°; C9-B10-O12-H36 180°; hydrogen bond N8-H···O12 2.28 Å | 2.02 |
| 4 | C1-C2-C3-C4 -48°; C2-C3-C4-F5 -53°; N8-C9-B10-O11 -165°; C9-B10-O11-H35 -179°; C9-B10-O12-H36 -178°; hydrogen bond N8-H···O12 2.30 Å | 3.67 |
| 5 | C1-C2-C3-C4 148°; C2-C3-C4-F5 -63°; N8-C9-B10-O11 36°; C9-B10-O11-H35 15°; C9-B10-O12-H36 3° | 6.05 |

### CC[C@]1(C(N)=O)[C@H](Nc2cnno2)C[C@@H](CN)[C@H]1CO

| conformer | shape | energy above the lowest (kcal/mol) |
| --- | --- | --- |
| 1 | C1-C2-C3-C4 -76°; C2-C3-C4-N5 -170°; C3-C4-N5-H26 -13°; C3-C7-N8-C9 93°; C7-N8-C9-C10 10°; hydrogen bond N5-H···O20 1.92 Å; hydrogen bond O20-H···N17 1.88 Å | 0.00 |
| 2 | C1-C2-C3-C4 -76°; C2-C3-C4-N5 4°; C3-C4-N5-H26 -7°; C3-C7-N8-C9 93°; C7-N8-C9-C10 -8°; hydrogen bond N17-H···O20 2.03 Å; hydrogen bond O20-H···O6 1.87 Å | 1.58 |
| 3 | C1-C2-C3-C4 -73°; C2-C3-C4-N5 -100°; C3-C4-N5-H26 10°; C3-C7-N8-C9 174°; C7-N8-C9-C10 157°; hydrogen bond O20-H···N17 1.92 Å | 1.75 |
| 4 | C1-C2-C3-C4 62°; C2-C3-C4-N5 -78°; C3-C4-N5-H26 171°; C3-C7-N8-C9 124°; C7-N8-C9-C10 171°; hydrogen bond O20-H···N17 1.96 Å | 2.84 |
| 5 | C1-C2-C3-C4 -177°; C2-C3-C4-N5 -96°; C3-C4-N5-H26 169°; C3-C7-N8-C9 167°; C7-N8-C9-C10 -21° | 3.51 |

### CC[C@]1(C(N)=O)[C@@H](Nc2cnno2)C[C@H](CN)[C@H]1CO

| conformer | shape | energy above the lowest (kcal/mol) |
| --- | --- | --- |
| 1 | C1-C2-C3-C4 55°; C2-C3-C4-N5 49°; C3-C4-N5-H26 17°; C3-C7-N8-C9 -157°; C7-N8-C9-C10 -163°; hydrogen bond N5-H···O20 1.98 Å; hydrogen bond N8-H···O6 2.02 Å | 0.00 |
| 2 | C1-C2-C3-C4 55°; C2-C3-C4-N5 50°; C3-C4-N5-H26 15°; C3-C7-N8-C9 -112°; C7-N8-C9-C10 174°; hydrogen bond N5-H···O20 2.02 Å; hydrogen bond N8-H···O6 2.06 Å | 1.56 |
| 3 | C1-C2-C3-C4 -52°; C2-C3-C4-N5 -66°; C3-C4-N5-H26 -20°; C3-C7-N8-C9 -105°; C7-N8-C9-C10 164°; hydrogen bond N8-H···O20 1.99 Å; hydrogen bond O20-H···O6 2.03 Å | 1.62 |
| 4 | C1-C2-C3-C4 59°; C2-C3-C4-N5 47°; C3-C4-N5-H26 16°; C3-C7-N8-C9 -142°; C7-N8-C9-C10 12°; hydrogen bond N5-H···O20 2.07 Å; hydrogen bond N8-H···O6 2.09 Å | 2.07 |
| 5 | C1-C2-C3-C4 166°; C2-C3-C4-N5 53°; C3-C4-N5-H26 14°; C3-C7-N8-C9 -154°; C7-N8-C9-C10 -161°; hydrogen bond N5-H···O20 2.03 Å; hydrogen bond N8-H···O6 2.05 Å | 2.69 |

### CC[C@]1(C(N)=O)[C@@H](Nc2cnno2)C[C@@H](CN)[C@H]1CO

| conformer | shape | energy above the lowest (kcal/mol) |
| --- | --- | --- |
| 1 | C1-C2-C3-C4 -171°; C2-C3-C4-N5 44°; C3-C4-N5-H26 5°; C3-C7-N8-C9 -97°; C7-N8-C9-C10 -15°; hydrogen bond N8-H···O6 2.14 Å; hydrogen bond O20-H···N17 1.93 Å | 0.00 |
| 2 | C1-C2-C3-C4 54°; C2-C3-C4-N5 -108°; C3-C4-N5-H26 -19°; C3-C7-N8-C9 -171°; C7-N8-C9-C10 -152°; hydrogen bond N8-H···O20 1.92 Å | 3.16 |
| 3 | C1-C2-C3-C4 54°; C2-C3-C4-N5 -107°; C3-C4-N5-H26 -20°; C3-C7-N8-C9 -173°; C7-N8-C9-C10 -152°; hydrogen bond N8-H···O20 1.92 Å | 3.26 |
| 4 | C1-C2-C3-C4 63°; C2-C3-C4-N5 -107°; C3-C4-N5-H26 -178°; C3-C7-N8-C9 177°; C7-N8-C9-C10 -154°; hydrogen bond N8-H···O20 1.86 Å; hydrogen bond N17-H···O20 2.10 Å | 3.82 |
| 5 | C1-C2-C3-C4 56°; C2-C3-C4-N5 44°; C3-C4-N5-H26 -10°; C3-C7-N8-C9 -158°; C7-N8-C9-C10 -161°; hydrogen bond N8-H···O6 2.08 Å | 4.32 |